## Computed bond strengths (isolated molecules, 298.15 K, ±0.5 kcal/mol)

### OCn1ncnn1

bond: radicals formed; bond dissociation enthalpy (kcal/mol)
- C-O: [OH] (hydroxyl radical) + [CH2]n1ncnn1; 90.8
- C-N: [CH2]O + C1=N[N]N=N1; 100.6
- O-H: [O]Cn1ncnn1 + [H] (hydrogen atom); 107.4
- C-H: O[CH]n1ncnn1 + [H] (hydrogen atom); 91.6
- C-H: OCn1n[c]nn1 + [H] (hydrogen atom); 121.4

### CC(=O)CC1CCC=CC1CF

- C-C: [CH3] (methyl radical) + O=[C]CC1CCC=CC1CF; 85.1
- C-C: C[C]=O (acetyl radical) + [CH2]C1CCC=CC1CF; 84.0
- C-C: [CH2]C(C)=O + FCC1[CH]CCC=C1; 83.6
- C-C: CC(=O)CC1[CH]C=CCC1 + [CH2]F; 76.4
- C-F: [CH2]C1C=CCCC1CC(C)=O + [F] (fluorine atom); 113.4
- C-H: [CH2]C(=O)CC1CCC=CC1CF + [H] (hydrogen atom); 96.7
- C-H: CC(=O)[CH]C1CCC=CC1CF + [H] (hydrogen atom); 92.1
- C-H: CC(=O)C[C]1CCC=CC1CF + [H] (hydrogen atom); 98.0
- C-H: CC(=O)CC1[CH]CC=CC1CF + [H] (hydrogen atom); 98.4
- C-H: CC(=O)CC1C[CH]C=CC1CF + [H] (hydrogen atom); 84.2
- C-H: CC(=O)CC1CC[C]=CC1CF + [H] (hydrogen atom); 109.5
- C-H: CC(=O)CC1CCC=[C]C1CF + [H] (hydrogen atom); 109.6
- C-H: CC(=O)CC1CCC=C[C]1CF + [H] (hydrogen atom); 82.7
- C-H: CC(=O)CC1CCC=CC1[CH]F + [H] (hydrogen atom); 99.2

### COCSCc1ccccc1

- C-O: [CH3] (methyl radical) + [O]CSCc1ccccc1; 82.9
- C-O: C[O] (methoxy radical) + [CH2]SCc1ccccc1; 80.5
- C-S: [CH2]OC + [S]Cc1ccccc1; 73.9
- C-S: COC[S] + [CH2]c1ccccc1 (benzyl radical); 63.4
- C-C: [CH2]SCOC + [c]1ccccc1 (phenyl radical); 97.3
- C-H: [CH2]OCSCc1ccccc1 + [H] (hydrogen atom); 96.9
- C-H: CO[CH]SCc1ccccc1 + [H] (hydrogen atom); 93.5
- C-H: COCS[CH]c1ccccc1 + [H] (hydrogen atom); 84.9
- C-H: COCSCc1[c]cccc1 + [H] (hydrogen atom); 113.3
- C-H: COCSCc1c[c]ccc1 + [H] (hydrogen atom); 112.6
- C-H: COCSCc1cc[c]cc1 + [H] (hydrogen atom); 112.9

### CSSCCl

- C-S: [CH3] (methyl radical) + [S]SCCl; 60.9
- S-S: C[S] + [S]CCl; 65.6
- C-S: CS[S] + [CH2]Cl; 56.0
- C-Cl: [CH2]SSC + [Cl] (chlorine atom); 77.3
- C-H: [CH2]SSCCl + [H] (hydrogen atom); 96.2
- C-H: CSS[CH]Cl + [H] (hydrogen atom); 93.5

### NC(=O)c1coc(C=O)n1

- C-N: [NH2] (amino radical) + O=[C]c1coc(C=O)n1; 104.0
- C-C: N[C]=O + O=Cc1n[c]co1; 109.7
- C-C: NC(=O)c1co[c]n1 + [CH]=O (formyl radical); 102.1
- N-H: [NH]C(=O)c1coc(C=O)n1 + [H] (hydrogen atom); 116.0
- C-H: NC(=O)c1[c]oc(C=O)n1 + [H] (hydrogen atom); 123.1
- C-H: NC(=O)c1coc([C]=O)n1 + [H] (hydrogen atom); 93.2

### C=Cc1cc(OC(C)=O)cc(C(F)(F)F)n1

- C-C: [CH]=C (vinyl radical) + CC(=O)Oc1c[c]nc(C(F)(F)F)c1; 114.1
- C-O: C=Cc1c[c]cc(C(F)(F)F)n1 + CC([O])=O; 100.0
- C-O: C=Cc1cc([O])cc(C(F)(F)F)n1 + C[C]=O (acetyl radical); 82.6
- C-C: C=Cc1cc(O[C]=O)cc(C(F)(F)F)n1 + [CH3] (methyl radical); 96.2
- C-C: C=Cc1cc(OC(C)=O)c[c]n1 + F[C](F)F; 104.1
- C-F: C=Cc1cc(OC(C)=O)cc([C](F)F)n1 + [F] (fluorine atom); 119.4
- C-H: [CH]=Cc1cc(OC(C)=O)cc(C(F)(F)F)n1 + [H] (hydrogen atom); 111.6
- C-H: C=[C]c1cc(OC(C)=O)cc(C(F)(F)F)n1 + [H] (hydrogen atom); 111.1
- C-H: C=Cc1[c]c(OC(C)=O)cc(C(F)(F)F)n1 + [H] (hydrogen atom); 113.8
- C-H: [CH2]C(=O)Oc1cc(C=C)nc(C(F)(F)F)c1 + [H] (hydrogen atom); 98.5
- C-H: C=Cc1cc(OC(C)=O)[c]c(C(F)(F)F)n1 + [H] (hydrogen atom); 115.3

### C#CCC=NCOC(C)=O

- C-C: [C]#C + [CH2]C=NCOC(C)=O; 113.5
- C-C: C#C[CH2] + [CH]=NCOC(C)=O; 79.7
- C-N: C#CCC=[N] + [CH2]OC(C)=O; 76.7
- C-O: C#CCC=N[CH2] + CC([O])=O; 78.6
- C-O: C#CCC=NC[O] + C[C]=O (acetyl radical); 97.6
- C-C: C#CCC=NCO[C]=O + [CH3] (methyl radical); 94.1
- C-H: [C]#CCC=NCOC(C)=O + [H] (hydrogen atom); 133.6
- C-H: C#C[CH]C=NCOC(C)=O + [H] (hydrogen atom); 80.8
- C-H: C#CC[C]=NCOC(C)=O + [H] (hydrogen atom); 100.3
- C-H: C#CCC=N[CH]OC(C)=O + [H] (hydrogen atom); 84.5
- C-H: C#CCC=NCOC([CH2])=O + [H] (hydrogen atom); 98.5

### CNC(=O)Cc1ccc(N)cc1

- C-N: [CH3] (methyl radical) + [NH]C(=O)Cc1ccc(N)cc1; 95.7
- C-N: C[NH] + Nc1ccc(C[C]=O)cc1; 97.9
- C-C: CN[C]=O + [CH2]c1ccc(N)cc1; 75.8
- C-C: [CH2]C(=O)NC + Nc1cc[c]cc1; 101.3
- C-N: CNC(=O)Cc1cc[c]cc1 + [NH2] (amino radical); 104.5
- C-H: [CH2]NC(=O)Cc1ccc(N)cc1 + [H] (hydrogen atom); 93.3
- N-H: C[N]C(=O)Cc1ccc(N)cc1 + [H] (hydrogen atom); 107.8
- C-H: CNC(=O)[CH]c1ccc(N)cc1 + [H] (hydrogen atom); 84.5
- C-H: CNC(=O)Cc1[c]cc(N)cc1 + [H] (hydrogen atom); 112.6
- C-H: CNC(=O)Cc1c[c]c(N)cc1 + [H] (hydrogen atom); 113.2
- N-H: CNC(=O)Cc1ccc([NH])cc1 + [H] (hydrogen atom); 91.1